Geometry and vibrations (calculated, gas phase, Å, at the energy minimum)

**C#C[C@@H]1CC[C@@](Cl)(SC)C[C@]1(CC)NC, C12H20ClNS**

Vibrational wavenumbers, cm⁻¹: 64, 76, 94, 108, 114, 126, 147, 168, 184, 197, 212, 222, 257, 271, 280, 306, 332, 335, 356, 378, 398, 414, 450, 465, 539, 587, 617, 631, 646, 653, 726, 745, 771, 793, 806, 859, 883, 905, 937, 972, 977, 986, 993, 1027, 1034, 1076, 1090, 1112, 1120, 1150, 1157, 1186, 1205, 1218, 1236, 1270, 1300, 1311, 1324, 1349, 1356, 1366, 1377, 1385, 1389, 1416, 1459, 1471, 1477, 1490, 1493, 1498, 1501, 1504, 1509, 1515, 1518, 1538, 2162, 2988, 3040, 3043, 3046, 3046, 3049, 3056, 3059, 3084, 3101, 3110, 3112, 3115, 3118, 3125, 3134, 3142, 3149, 3458, 3523
Zero-point energy: 8.187 eV
Entropy at 298.15 K (vibrations below 60 cm^-1 counted as 60): 544.5 J/(mol K)
Rotational constants (GHz): 0.686, 0.392, 0.323

35
C#C[C@@H]1CC[C@@](Cl)(SC)C[C@]1(CC)NC
H 0.9922 -1.9318 -2.0206
H -0.9424 1.1185 -1.2879
C -2.8948 -1.1402 1.2757
C 0.7535 -1.0483 -1.4282
S 1.4616 2.1541 -0.7954
H -2.8433 -1.9830 0.5761
C -0.3838 -1.3879 -0.4516
H -3.3256 -1.5057 2.2053
H 0.8381 -0.3099 1.8288
C -2.0082 2.0881 0.3014
C 1.7119 0.6411 0.1646
C -0.7704 -0.1635 0.4389
H 2.8201 -0.3951 -1.3693
H -2.4179 0.3103 -0.8330
H -1.0815 -1.1703 2.1641
H 3.0026 3.2482 -2.1779
H -2.6362 2.6935 -0.3512
C 1.9989 -0.5921 -0.6819
H -3.5793 -0.3974 0.8693
C -1.5484 0.8350 -0.4305
H 0.2659 1.3307 1.6172
N -1.6080 -0.5310 1.5823
H 2.3268 -1.3855 -0.0078
H -2.5765 1.8331 1.1937
C -0.0101 -2.5397 0.3728
C 0.3131 -3.4737 1.0653
H 3.0546 1.5105 -2.5070
H 0.5948 -4.3052 1.6628
C 0.5057 0.4142 1.0809
C 2.9986 2.2606 -1.7225
H -1.1649 2.7068 0.6061
H 3.8477 2.1741 -1.0488
Cl 3.1496 0.8840 1.2581
H -1.2654 -1.6703 -1.0323
H 0.4206 -0.2722 -2.1176

**C#C[C@@H]1CC[C@@H](Cl)[C@H]1C, C8H11Cl**

Vibrational wavenumbers, cm⁻¹: 43, 107, 141, 198, 219, 235, 292, 337, 445, 488, 547, 577, 632, 644, 647, 732, 780, 868, 898, 927, 996, 1018, 1049, 1070, 1077, 1128, 1169, 1186, 1230, 1263, 1275, 1299, 1329, 1331, 1338, 1369, 1386, 1418, 1488, 1504, 1507, 1510, 2170, 3016, 3042, 3052, 3054, 3082, 3118, 3122, 3123, 3127, 3136, 3464
Zero-point energy: 4.600 eV
Entropy at 298.15 K (vibrations below 60 cm^-1 counted as 60): 397.4 J/(mol K)
Rotational constants (GHz): 2.356, 0.987, 0.818

20
C#C[C@@H]1CC[C@@H](Cl)[C@H]1C
H 1.6996 -0.2597 -1.8034
H -2.5006 0.8417 0.3082
C 1.4692 -0.9155 -0.9619
H -0.1176 -0.3278 1.6191
C -2.1502 -0.1030 -0.1057
H 2.0953 -1.7998 -1.0450
Cl -0.3522 -2.7130 -0.0391
H -0.5127 0.7837 -1.1612
C 0.0758 2.8550 1.5102
C 0.1461 1.6911 1.2014
H 2.3119 0.6932 0.2531
C -0.6731 -0.0121 -0.4255
H -2.3384 -0.8901 0.6224
C 0.2248 0.2946 0.7900
H 0.0171 3.8766 1.7917
H -2.7332 -0.3199 -1.0004
C 1.6493 -0.1609 0.3691
H -0.3719 -1.4821 -2.0272
H 2.0742 -0.8067 1.1338
C -0.0133 -1.2454 -1.0297

**C#C[C@@H]1CC[C@H](Cl)[C@@H]1C, C8H11Cl**

Vibrational wavenumbers, cm⁻¹: 87, 112, 125, 206, 225, 238, 301, 331, 377, 499, 524, 582, 627, 648, 651, 787, 799, 843, 902, 960, 993, 1001, 1044, 1050, 1071, 1121, 1160, 1198, 1245, 1274, 1286, 1299, 1304, 1333, 1349, 1370, 1392, 1426, 1493, 1506, 1509, 1520, 2172, 3034, 3048, 3073, 3074, 3082, 3088, 3117, 3123, 3136, 3138, 3462
Zero-point energy: 4.607 eV
Entropy at 298.15 K (vibrations below 60 cm^-1 counted as 60): 395.2 J/(mol K)
Rotational constants (GHz): 3.066, 0.834, 0.727

20
C#C[C@@H]1CC[C@H](Cl)[C@@H]1C
H -1.3176 -4.0451 0.5364
H 1.7213 -0.2358 -1.9959
C -1.0030 -3.0370 0.6436
Cl 2.0079 2.3188 -0.8923
H -0.7383 1.9241 -1.0763
C -0.2243 -0.5028 0.8943
C 0.9200 1.4071 0.1899
C -0.6440 -1.8922 0.7661
H -0.8182 2.6733 0.5081
H -1.9433 0.0975 -0.2924
H 1.9175 -0.4996 0.4665
C 0.8742 -0.5825 -1.4085
H -1.9652 0.7407 1.3381
C -1.3184 0.5184 0.4924
C 0.9961 -0.1115 0.0317
H 0.0436 -0.3286 1.9397
H 0.8445 -1.6698 -1.4427
C -0.5529 1.7587 -0.0169
H -0.0362 -0.2091 -1.8781
H 1.2363 1.6753 1.1963

**C#C[C@@H]1CC[C@@H](F)[C@H](C(=O)Oc2ncncn2)C1, C12H12FN3O2**

Vibrational wavenumbers, cm⁻¹: 8, 31, 38, 63, 84, 105, 118, 162, 189, 208, 228, 274, 307, 358, 368, 396, 428, 448, 484, 499, 532, 544, 577, 632, 653, 654, 702, 738, 747, 802, 831, 879, 889, 910, 935, 983, 995, 1008, 1011, 1039, 1043, 1064, 1085, 1118, 1120, 1141, 1167, 1172, 1181, 1189, 1244, 1270, 1292, 1305, 1318, 1330, 1333, 1350, 1360, 1372, 1400, 1404, 1423, 1432, 1462, 1493, 1501, 1508, 1600, 1613, 1831, 2174, 3019, 3042, 3046, 3050, 3065, 3080, 3103, 3106, 3109, 3203, 3207, 3463
Zero-point energy: 6.301 eV
Entropy at 298.15 K (vibrations below 60 cm^-1 counted as 60): 535.0 J/(mol K)
Rotational constants (GHz): 0.843, 0.214, 0.179

30
C#C[C@@H]1CC[C@@H](F)[C@H](C(=O)Oc2ncncn2)C1
F -2.8092 0.7647 -0.5563
N 0.2450 3.3804 2.5002
C -1.8111 -0.0727 -1.0452
H -0.7311 -2.9684 0.0986
H -3.1736 -1.2643 -2.1727
H 1.0916 -1.3089 0.3511
O 0.1577 1.2719 1.6321
H -1.2069 -0.5751 0.9411
C 2.8715 3.3858 2.0869
C 0.7809 -3.4785 -1.2372
O 0.1969 1.9401 -0.5220
H -1.7818 -3.3492 -2.1077
C -2.4178 -1.4098 -1.4019
N 2.3447 4.4771 2.6385
C 0.9023 2.3756 1.9532
C -0.1003 1.1193 0.2946
C 1.0294 4.4091 2.8239
H 3.9395 3.3813 1.9182
C 1.6446 -4.2260 -1.6226
C 0.3462 -1.1923 -0.4347
C -0.7439 -0.2126 0.0220
C -1.3417 -2.3817 -1.8713
H -2.9228 -1.8054 -0.5175
H -1.3868 0.4177 -1.9237
N 2.2018 2.2940 1.7239
H 2.4033 -4.8902 -1.9544
H 0.8556 -0.7827 -1.3099
H -0.8704 -2.0120 -2.7849
C -0.2608 -2.5516 -0.7979
H 0.5470 5.2645 3.2754

**C#C[C@@H]1CC[C@@](N)([C@H](CS)c2nncnc2S(N)(=O)=O)NCN1, C12H19N7O2S2**

Vibrational wavenumbers, cm⁻¹: 27, 32, 41, 59, 63, 76, 98, 110, 123, 151, 163, 192, 198, 219, 226, 248, 266, 269, 282, 284, 295, 311, 322, 342, 346, 368, 394, 420, 450, 463, 487, 519, 536, 556, 572, 577, 590, 613, 645, 652, 656, 659, 667, 709, 729, 751, 780, 817, 829, 831, 840, 853, 883, 904, 911, 929, 962, 965, 988, 1014, 1044, 1062, 1070, 1088, 1100, 1101, 1120, 1135, 1162, 1175, 1177, 1190, 1203, 1222, 1245, 1253, 1267, 1283, 1307, 1312, 1339, 1353, 1354, 1366, 1379, 1384, 1410, 1418, 1422, 1447, 1471, 1476, 1493, 1499, 1518, 1534, 1539, 1574, 1603, 1666, 2155, 2701, 2992, 3042, 3050, 3061, 3077, 3092, 3103, 3104, 3118, 3155, 3216, 3458, 3503, 3504, 3527, 3535, 3587, 3647
Zero-point energy: 9.029 eV
Entropy at 298.15 K (vibrations below 60 cm^-1 counted as 60): 656.8 J/(mol K)
Rotational constants (GHz): 0.332, 0.180, 0.163

42
C#C[C@@H]1CC[C@@](N)([C@H](CS)c2nncnc2S(N)(=O)=O)NCN1
C -0.0457 -0.2904 1.8811
H -0.0616 -1.0574 -1.8164
H 2.9515 -0.5965 -1.4894
N -3.3288 0.8839 -0.6121
H 3.0906 0.1386 1.4055
H 3.1071 -2.2804 4.4786
C 1.2813 -0.2816 -0.3791
H -0.7242 -0.9641 2.4062
N -0.8305 1.9790 -0.7588
C 1.7492 -0.7240 3.5404
S -0.3507 0.8567 -4.0906
C -3.0459 2.1513 -0.2908
C -1.0021 0.6935 -1.0712
H -0.0517 -1.8064 0.3552
N 1.6753 1.4231 2.3684
C 0.8338 0.6468 -2.7299
O -2.3847 -2.2847 -0.2168
C 0.6473 -1.0859 0.7784
H -4.6077 -1.1532 -2.4457
H -0.6787 -0.4360 -4.2061
N 2.2957 -1.1588 -0.9618
H 0.2811 0.7415 3.7154
H 1.1576 1.6529 -2.4734
N -1.8536 2.7243 -0.3575
S -2.6995 -1.5544 -1.3978
C 0.2295 -0.0552 -1.5105
H 2.8253 -1.6110 -0.2283
H -0.6473 0.5285 1.4857
H -4.8128 -1.2750 -0.7777
H -3.8600 2.7761 0.0458
H 2.2257 1.8427 3.1068
C 2.4776 -1.5508 4.0326
O -2.1222 -1.8737 -2.6596
H 1.4322 -1.6821 1.2499
H 3.2978 1.8754 1.1959
N 1.8535 1.0108 -0.0107
H 1.1586 1.7478 -0.0484
C -2.3030 0.1600 -1.0092
C 2.5526 1.0823 1.2507
C 0.9012 0.3163 2.9244
N -4.3043 -1.5957 -1.5897
H 1.6907 0.0859 -3.0897

**C#C[C@@H]1CC[C@](N)([C@H](CS)c2nncnc2S(N)(=O)=O)NCN1, C12H19N7O2S2**

Vibrational wavenumbers, cm⁻¹: 30, 31, 42, 59, 66, 92, 104, 110, 131, 156, 176, 200, 212, 216, 231, 250, 260, 274, 294, 304, 310, 330, 339, 352, 381, 408, 416, 434, 446, 469, 482, 499, 529, 550, 572, 584, 595, 646, 648, 658, 663, 676, 683, 720, 721, 773, 789, 805, 815, 820, 842, 877, 895, 898, 923, 941, 962, 966, 989, 1016, 1035, 1059, 1061, 1087, 1103, 1108, 1116, 1123, 1155, 1170, 1188, 1196, 1209, 1217, 1243, 1254, 1260, 1281, 1303, 1325, 1343, 1348, 1354, 1367, 1387, 1400, 1404, 1418, 1436, 1450, 1465, 1478, 1485, 1487, 1518, 1536, 1537, 1568, 1596, 1650, 2156, 2695, 3012, 3020, 3040, 3058, 3067, 3089, 3091, 3091, 3145, 3160, 3216, 3456, 3489, 3491, 3529, 3546, 3582, 3617
Zero-point energy: 9.047 eV
Entropy at 298.15 K (vibrations below 60 cm^-1 counted as 60): 648.5 J/(mol K)
Rotational constants (GHz): 0.355, 0.156, 0.151

42
C#C[C@@H]1CC[C@](N)([C@H](CS)c2nncnc2S(N)(=O)=O)NCN1
O -0.2921 4.1207 1.9807
H 1.2314 -3.4328 -0.9010
H 0.4960 0.2604 1.2699
S -0.7221 -0.8869 3.6291
N -0.9210 -1.8535 -0.8953
H -0.2979 -0.4951 -3.3748
C 2.9962 -0.3314 -2.5475
H -4.6887 2.6502 0.9561
C 1.7425 -2.5068 -1.1607
C -1.5998 1.9287 1.5508
H -0.8852 1.8289 4.3373
C -0.3783 -0.2750 0.9142
H 2.0347 -0.7300 -0.2614
H -1.6099 3.3427 4.1029
N -0.7853 2.7714 3.9761
H -1.6418 -1.8591 1.6892
C -3.7595 2.0995 0.9517
C 0.0156 -0.8254 -0.4856
N 1.4506 -2.2594 -2.5840
H 0.5565 -0.4969 3.7076
H 0.9198 1.0424 -1.0385
H 1.9425 -2.9480 -3.1384
N 1.3274 -1.4520 -0.2740
H -1.8590 -1.4737 -0.8929
C 1.7524 -0.9147 -3.0828
C -1.5449 0.6765 0.9160
C 4.0128 0.1261 -2.0850
C -0.6681 -1.4166 1.8887
H -0.7706 0.9254 -1.4961
C 0.1666 0.3655 -1.4561
N -2.7197 2.6298 1.5900
C 0.5409 0.0067 -2.8899
H 0.0888 -2.1852 1.7691
H 1.8880 -1.0178 -4.1608
S -0.2706 2.7771 2.4373
N -3.7659 0.9394 0.3020
O 0.9124 1.9878 2.3817
H 4.9100 0.5349 -1.6900
H 2.8133 -2.6375 -0.9812
H -0.6885 -2.1746 -1.8275
H 0.7224 0.9335 -3.4373
N -2.6523 0.2250 0.3106